Calculated conformers (gas phase, atoms numbered as in the SMILES, hydrogens last, ±0.4 kJ/mol)

C#C[C@@H]1OCC[C@@](N)(F)S1:

conformer: shape | relative energy (kJ/mol)
- 1: C6-C7-N8-H17 178°; C2 on C3 equatorial; N8 on C7 equatorial; F9 on C7 axial | 0.00
- 2: C6-C7-N8-H17 -52°; C2 on C3 equatorial; N8 on C7 equatorial; F9 on C7 axial | 6.73
- 3: C6-C7-N8-H17 50°; C2 on C3 equatorial; N8 on C7 equatorial; F9 on C7 axial | 16.56
- 4: C6-C7-N8-H17 60° | 27.84
- 5: C6-C7-N8-H17 -68° | 32.40

CC(=O)N[C@@H]1CN[C@@H](O[C@@H]2CC[C@@H]3CCC[C@@H](S(N)(=O)=O)C[C@@H]32)C1:

- 1: C1-C2-N4-C5 -176°; C2-N4-C5-C6 -165°; N7-C8-O9-C10 -82°; C8-O9-C10-C11 -150°; C16-C17-S18-N19 -56°; hydrogen bond N7-H···O20 2.30 Å | 0.00
- 2: C1-C2-N4-C5 -173°; C2-N4-C5-C6 -68°; N7-C8-O9-C10 -78°; C8-O9-C10-C11 -155°; C16-C17-S18-N19 66°; hydrogen bond N7-H···O21 2.11 Å; hydrogen bond N19-H···N7 2.08 Å | 3.93
- 3: C1-C2-N4-C5 172°; C2-N4-C5-C6 -83°; N7-C8-O9-C10 -172°; C8-O9-C10-C11 -128°; C16-C17-S18-N19 65° | 12.52
- 4: C1-C2-N4-C5 -176°; C2-N4-C5-C6 -162°; N7-C8-O9-C10 63°; C8-O9-C10-C11 -96°; C16-C17-S18-N19 -61° | 18.13
- 5: C1-C2-N4-C5 17°; C2-N4-C5-C6 -166°; N7-C8-O9-C10 -171°; C8-O9-C10-C11 -128°; C16-C17-S18-N19 -171° | 20.68

CC(=O)N[C@@H]1CN[C@@H](O[C@@H]2CC[C@H]3CCC[C@H](S(N)(=O)=O)C[C@@H]32)C1:

- 1: C1-C2-N4-C5 -180°; C2-N4-C5-C6 54°; N7-C8-O9-C10 -76°; C8-O9-C10-C11 -109°; C16-C17-S18-N19 174° | 0.00
- 2: C1-C2-N4-C5 -177°; C2-N4-C5-C6 -163°; N7-C8-O9-C10 -173°; C8-O9-C10-C11 -120°; C16-C17-S18-N19 174° | 7.68
- 3: C1-C2-N4-C5 -175°; C2-N4-C5-C6 -168°; N7-C8-O9-C10 -168°; C8-O9-C10-C11 -155°; C16-C17-S18-N19 173° | 7.99
- 4: C1-C2-N4-C5 173°; C2-N4-C5-C6 -82°; N7-C8-O9-C10 -174°; C8-O9-C10-C11 -115°; C16-C17-S18-N19 62° | 8.73
- 5: C1-C2-N4-C5 -180°; C2-N4-C5-C6 65°; N7-C8-O9-C10 -72°; C8-O9-C10-C11 -70°; C16-C17-S18-N19 -64° | 19.69

CCOc1conn1:

- 1: C1-C2-O3-C4 180°; C2-O3-C4-C5 -180° | 0.00
- 2: C1-C2-O3-C4 77°; C2-O3-C4-C5 -176° | 1.38
- 3: C1-C2-O3-C4 -180°; C2-O3-C4-C5 1° | 2.17
- 4: C1-C2-O3-C4 79°; C2-O3-C4-C5 2° | 7.07

C[C@@H](C[N+](=O)[O-])OC(=O)Cc1ccc(C#N)cc1:

- 1: C1-C2-C3-N4 178°; C2-C3-N4-O5 52°; C1-C2-O7-C8 81°; C2-O7-C8-O9 -1°; O7-C8-C10-C11 67° | 0.00
- 2: C1-C2-C3-N4 63°; C2-C3-N4-O5 -89°; C1-C2-O7-C8 162°; C2-O7-C8-O9 -2°; O7-C8-C10-C11 72° | 0.92
- 3: C1-C2-C3-N4 66°; C2-C3-N4-O5 90°; C1-C2-O7-C8 163°; C2-O7-C8-O9 -5°; O7-C8-C10-C11 45° | 1.10
- 4: C1-C2-C3-N4 68°; C2-C3-N4-O5 91°; C1-C2-O7-C8 166°; C2-O7-C8-O9 -7°; O7-C8-C10-C11 164° | 1.23
- 5: C1-C2-C3-N4 65°; C2-C3-N4-O5 95°; C1-C2-O7-C8 163°; C2-O7-C8-O9 -1°; O7-C8-C10-C11 -49° | 2.31

NCOC(=O)OCc1ccc(Cl)cc1:

- 1: H15-N1-C2-O3 61°; N1-C2-O3-C4 177°; C2-O3-C4-O5 0°; O3-C4-O6-C7 176°; C4-O6-C7-C8 -83° | 0.00
- 2: H15-N1-C2-O3 -61°; N1-C2-O3-C4 180°; C2-O3-C4-O5 0°; O3-C4-O6-C7 180°; C4-O6-C7-C8 -180° | 4.27
- 3: H15-N1-C2-O3 -61°; N1-C2-O3-C4 -179°; C2-O3-C4-O5 0°; O3-C4-O6-C7 -179°; C4-O6-C7-C8 180° | 4.34
- 4: H15-N1-C2-O3 58°; N1-C2-O3-C4 72°; C2-O3-C4-O5 -175°; O3-C4-O6-C7 -176°; C4-O6-C7-C8 86° | 6.64
- 5: H15-N1-C2-O3 -61°; N1-C2-O3-C4 179°; C2-O3-C4-O5 -179°; O3-C4-O6-C7 -177°; C4-O6-C7-C8 86° | 11.10